# Calculated conformers (gas phase, atoms numbered as in the SMILES, hydrogens last, machine-learned potential, ±0.1 kcal/mol)

## CCc1nc(S(N)(=O)=O)[nH]c1NC(=O)CN(C)C

conformer	shape	relative energy (kcal/mol)
1	C1-C2-C3-N4 -73°; N4-C5-S6-N7 45°; C5-S6-N7-H24 63°; N10-C11-N12-C13 -2°; C11-N12-C13-O14 1°; hydrogen bond N10-H···O14 2.08 Å; hydrogen bond N12-H···N16 2.15 Å	0.00
2	C1-C2-C3-N4 65°; N4-C5-S6-N7 -45°; C5-S6-N7-H24 66°; N10-C11-N12-C13 -1°; C11-N12-C13-O14 0°; hydrogen bond N10-H···O14 2.08 Å; hydrogen bond N12-H···N16 2.16 Å	0.01
3	C1-C2-C3-N4 66°; N4-C5-S6-N7 72°; C5-S6-N7-H24 -112°; N10-C11-N12-C13 0°; C11-N12-C13-O14 0°; hydrogen bond N10-H···O14 2.09 Å; hydrogen bond N12-H···N16 2.15 Å	1.25
4	C1-C2-C3-N4 75°; N4-C5-S6-N7 71°; C5-S6-N7-H24 -111°; N10-C11-N12-C13 -3°; C11-N12-C13-O14 3°; hydrogen bond N10-H···O14 2.09 Å; hydrogen bond N12-H···N16 2.15 Å	1.28
5	C1-C2-C3-N4 -68°; N4-C5-S6-N7 164°; C5-S6-N7-H24 129°; N10-C11-N12-C13 4°; C11-N12-C13-O14 0°; hydrogen bond N10-H···O14 2.08 Å; hydrogen bond N12-H···N16 2.14 Å	3.09

## S[C@@H]1C[C@@H]1/C=C/c1ccncc1

conformer	shape	relative energy (kcal/mol)
1	H13-S1-C2-C3 142°; C3-C4-C5-C6 148°; C5-C6-C7-C8 2°	0.00
2	H13-S1-C2-C3 -72°; C3-C4-C5-C6 148°; C5-C6-C7-C8 -172°	0.63
3	H13-S1-C2-C3 52°; C3-C4-C5-C6 18°; C5-C6-C7-C8 18°	2.83
4	H13-S1-C2-C3 149°; C3-C4-C5-C6 74°; C5-C6-C7-C8 -164°	3.01

## S[C@@H]1C[C@@H]1/C=C\c1ccncc1

conformer	shape	relative energy (kcal/mol)
1	H13-S1-C2-C3 136°; C3-C4-C5-C6 167°; C5-C6-C7-C8 -145°	0.00
2	H13-S1-C2-C3 -79°; C3-C4-C5-C6 167°; C5-C6-C7-C8 37°	0.41
3	H13-S1-C2-C3 146°; C3-C4-C5-C6 -139°; C5-C6-C7-C8 -27°	1.34
4	H13-S1-C2-C3 -72°; C3-C4-C5-C6 49°; C5-C6-C7-C8 35°	1.85

## S[C@@H]1C[C@H]1/C=C/c1ccncc1

conformer	shape	relative energy (kcal/mol)
1	H13-S1-C2-C3 145°; C3-C4-C5-C6 -148°; C5-C6-C7-C8 -12°	0.00
2	H13-S1-C2-C3 -73°; C3-C4-C5-C6 -20°; C5-C6-C7-C8 164°	1.26
3	H13-S1-C2-C3 -74°; C3-C4-C5-C6 -20°; C5-C6-C7-C8 -9°	1.27
4	H13-S1-C2-C3 -73°; C3-C4-C5-C6 -11°; C5-C6-C7-C8 12°	1.43
5	H13-S1-C2-C3 -74°; C3-C4-C5-C6 92°; C5-C6-C7-C8 -168°	1.53